## Computed enthalpies of isomers (gas phase, 298.15 K)

### C14H19P (±3 kJ/mol)

isomer: relative enthalpy (kJ/mol)
Cc1ccc([C@@H]2CCC=C2P(C)C)cc1: 0.0
CP(C)/C=C\[C@@H]1C[C@H]1Cc1ccccc1: 100.4

### C12H14O3S (±1.1 kJ/mol)

C[S@@](=O)[C@H]1C(=O)OC[C@@H]1Cc1ccccc1: 0.0
C[S@@](=O)[C@@H]1C(=O)OC[C@H]1Cc1ccccc1: 1.7
C[S@@](=O)[C@@H]1C(=O)OC[C@@H]1Cc1ccccc1: 6.9
C[S@@](=O)[C@H]1C(=O)OC[C@H]1Cc1ccccc1: 7.7

### C8H14N2Si (±2 kJ/mol)

C[Si](C)(C)c1cccnc1N: 0.0
C[Si](C)(C)c1ncccc1N: 35.4
NCC[SiH2]c1ccc(N)cc1: 118.7
NC[SiH2]Cc1ccc(N)cc1: 125.3
NC[C@@H]([SiH3])Cc1ccncc1: 181.5

### C8H17N (±0.8 kJ/mol)

CC(C)[C@@H]1C[N@@]1C(C)C: 0.0
CC(C)[C@@H]1C[N@]1C(C)C: 21.8

### C11H17NSi (±2 kJ/mol)

C[Si](C)(C)C(=N)Cc1ccccc1: 0.0
C[Si](C)(C)[C@H]1C=C[C@@H](CC#N)C=C1: 52.1
C[Si](C)(C)[C@@H]1N[C@H]1c1ccccc1: 62.5
C[Si](C)(C)[C@@H]1CN1c1ccccc1: 78.8
C[Si](C)(C)/C=C/C=C/C=C/CC#N: 112.3
CN(/C=C/[SiH3])CCc1ccccc1: 155.4

### C12H16N4O4S (±1.3 kJ/mol)

O=S(=O)(Nc1cncc2nc[nH]c12)[C@@H]1OCCC[C@@H]1CO: 0.0
O=S(=O)(Nc1cncc2nc[nH]c12)[C@@H]1OCCC[C@H]1CO: 2.7

### C7H8O4 (±2 kJ/mol)

O=C(Cc1ccco1)OCO: 0.0
C=CCC(=O)OC(=O)CC=O: 17.9
CC#CCOC(=O)CC(=O)O: 52.5
C#CCC(=O)OCOC(C)=O: 86.3
CC#CCC(=O)OC(=O)CO: 97.2
C#CCOC(=O)COC(C)=O: 104.8
C#CCC(=O)OC(=O)CCO: 108.0
C#CCCC(=O)OC(=O)CO: 108.3
C#CCC(=O)OCC(=O)OC: 110.6
C#CCOC(=O)CC(=O)OC: 116.0
O=CCC(=O)/C=C(\O)[C@@H]1CO1: 128.4
C#CCCC(=O)OOC(C)=O: 302.9

### C18H12N4 (±4 kJ/mol)

C(=C\c1ncnc2ncncc12)/c1ccc2ccccc2c1: 0.0
c1cncc(/N=N/c2ccc3ccc4ccccc4c3n2)c1: 61.2
C(=N\c1cnnc2cccnc12)/c1cccc2ccccc12: 103.0